Conformers (calculated, gas phase, atoms numbered as in the SMILES, hydrogens last, from a machine-learned potential, ±0.1 kcal/mol)

c1cc2nnoc2c(CCc2cnc3n[nH]nc3c2)n1

| conformer | shape | energy above the lowest (kcal/mol) |
| --- | --- | --- |
| 1 | C7-C8-C9-C10 94°; C8-C9-C10-C11 -61°; C9-C10-C11-C12 -82° | 0.00 |
| 2 | C7-C8-C9-C10 97°; C8-C9-C10-C11 -59°; C9-C10-C11-C12 -84° | 0.03 |
| 3 | C7-C8-C9-C10 -95°; C8-C9-C10-C11 58°; C9-C10-C11-C12 -89° | 0.08 |
| 4 | C7-C8-C9-C10 -66°; C8-C9-C10-C11 -55°; C9-C10-C11-C12 -73° | 0.78 |
| 5 | C7-C8-C9-C10 -70°; C8-C9-C10-C11 -58°; C9-C10-C11-C12 -77° | 0.83 |

C[Si](C)(C)/C=C/[C@H]1C[C@H]1[C@H]1CO1

| conformer | shape | energy above the lowest (kcal/mol) |
| --- | --- | --- |
| 1 | C1-Si2-C5-C6 -125°; C5-C6-C7-C8 147°; C8-C9-C10-C11 -54° | 0.00 |
| 2 | C1-Si2-C5-C6 -120°; C5-C6-C7-C8 153°; C8-C9-C10-C11 -173° | 1.53 |
| 3 | C1-Si2-C5-C6 -120°; C5-C6-C7-C8 17°; C8-C9-C10-C11 -167° | 2.20 |
| 4 | C1-Si2-C5-C6 -121°; C5-C6-C7-C8 13°; C8-C9-C10-C11 -64° | 2.23 |
| 5 | C1-Si2-C5-C6 -1°; C5-C6-C7-C8 -117°; C8-C9-C10-C11 -171° | 3.50 |

C[Si](C)(C)/C=C/[C@H]1C[C@H]1[C@@H]1CO1

| conformer | shape | energy above the lowest (kcal/mol) |
| --- | --- | --- |
| 1 | C1-Si2-C5-C6 -124°; C5-C6-C7-C8 18°; C8-C9-C10-C11 -125° | 0.00 |
| 2 | C1-Si2-C5-C6 120°; C5-C6-C7-C8 147°; C8-C9-C10-C11 -5° | 0.02 |
| 3 | C1-Si2-C5-C6 66°; C5-C6-C7-C8 146°; C8-C9-C10-C11 -128° | 1.09 |
| 4 | C1-Si2-C5-C6 -55°; C5-C6-C7-C8 -116°; C8-C9-C10-C11 -124° | 2.25 |